## Conformers (computed, gas phase, atoms numbered as in the SMILES, hydrogens last, ±0.1 kcal/mol)

### C[C@H](Oc1ccc2cccnc2c1)[C@H]1CC[C@H]2CCC[C@H]2C1

| conformer | shape | energy above the lowest (kcal/mol) |
| --- | --- | --- |
| 1 | C1-C2-O3-C4 80°; C2-O3-C4-C5 -1°; C1-C2-C14-C15 -179°; C2 on C14 equatorial; C18 on C17 axial; C20 on C21 equatorial | 0.00 |
| 2 | C1-C2-O3-C4 81°; C2-O3-C4-C5 179°; C1-C2-C14-C15 176° | 0.74 |
| 3 | C1-C2-O3-C4 121°; C2-O3-C4-C5 -39°; C1-C2-C14-C15 63°; C2 on C14 equatorial; C18 on C17 axial; C20 on C21 equatorial | 0.75 |
| 4 | C1-C2-O3-C4 160°; C2-O3-C4-C5 176°; C1-C2-C14-C15 -77° | 1.02 |
| 5 | C1-C2-O3-C4 -69°; C2-O3-C4-C5 -175°; C1-C2-C14-C15 174°; C2 on C14 equatorial; C18 on C17 axial; C20 on C21 equatorial | 1.40 |

### C[C@H](Oc1ccc2cccnc2c1)[C@H]1CC[C@H]2CCC[C@@H]2C1

| conformer | shape | energy above the lowest (kcal/mol) |
| --- | --- | --- |
| 1 | C1-C2-O3-C4 79°; C2-O3-C4-C5 -179°; C1-C2-C14-C15 180° | 0.00 |
| 2 | C1-C2-O3-C4 81°; C2-O3-C4-C5 179°; C1-C2-C14-C15 66° | 0.65 |
| 3 | C1-C2-O3-C4 80°; C2-O3-C4-C5 179°; C1-C2-C14-C15 68° | 0.65 |
| 4 | C1-C2-O3-C4 163°; C2-O3-C4-C5 171°; C1-C2-C14-C15 -56° | 0.84 |
| 5 | C1-C2-O3-C4 134°; C2-O3-C4-C5 -174°; C1-C2-C14-C15 176° | 1.38 |

### C[C@H](Oc1ccc2cccnc2c1)[C@H]1CC[C@@H]2CCC[C@@H]2C1

| conformer | shape | energy above the lowest (kcal/mol) |
| --- | --- | --- |
| 1 | C1-C2-O3-C4 80°; C2-O3-C4-C5 -180°; C1-C2-C14-C15 -180°; C2 on C14 equatorial; C18 on C17 equatorial; C20 on C21 axial | 0.00 |
| 2 | C1-C2-O3-C4 80°; C2-O3-C4-C5 179°; C1-C2-C14-C15 62°; C2 on C14 equatorial; C18 on C17 equatorial; C20 on C21 axial | 0.46 |
| 3 | C1-C2-O3-C4 77°; C2-O3-C4-C5 -177°; C1-C2-C14-C15 -64°; C2 on C14 equatorial; C18 on C17 equatorial; C20 on C21 axial | 0.95 |

### C=CS(=O)(=O)CCc1ccncc1

| conformer | shape | energy above the lowest (kcal/mol) |
| --- | --- | --- |
| 1 | C1-C2-S3-O4 3°; C2-S3-C6-C7 -82°; S3-C6-C7-C8 66°; C6-C7-C8-C9 -108° | 0.00 |
| 2 | C1-C2-S3-O4 -134°; C2-S3-C6-C7 178°; S3-C6-C7-C8 -180°; C6-C7-C8-C9 -87° | 0.51 |
| 3 | C1-C2-S3-O4 134°; C2-S3-C6-C7 -179°; S3-C6-C7-C8 -178°; C6-C7-C8-C9 -98° | 0.55 |
| 4 | C1-C2-S3-O4 -133°; C2-S3-C6-C7 -68°; S3-C6-C7-C8 -174°; C6-C7-C8-C9 92° | 0.67 |

### CO[C@]1(CCO)C[C@@H](N(C(=O)Nc2nnsn2)P(C)C)SO1

| conformer | shape | energy above the lowest (kcal/mol) |
| --- | --- | --- |
| 1 | C1-O2-C3-C4 -65°; O2-C3-C4-C5 -51°; C3-C4-C5-O6 -67°; C4-C5-O6-H30 -179°; C7-C8-N9-C10 60° | 0.00 |
| 2 | C1-O2-C3-C4 -64°; O2-C3-C4-C5 177°; C3-C4-C5-O6 -72°; C4-C5-O6-H30 57°; C7-C8-N9-C10 -99°; hydrogen bond O6-H···O22 2.06 Å | 0.35 |
| 3 | C1-O2-C3-C4 -67°; O2-C3-C4-C5 -56°; C3-C4-C5-O6 -72°; C4-C5-O6-H30 178°; C7-C8-N9-C10 -173° | 0.71 |
| 4 | C1-O2-C3-C4 -65°; O2-C3-C4-C5 176°; C3-C4-C5-O6 -178°; C4-C5-O6-H30 -67°; C7-C8-N9-C10 -121° | 3.25 |
| 5 | C1-O2-C3-C4 60°; O2-C3-C4-C5 50°; C3-C4-C5-O6 70°; C4-C5-O6-H30 -53°; C7-C8-N9-C10 51°; hydrogen bond O6-H···O22 2.09 Å | 3.46 |

### C=C(C)C(=O)CCC(=O)C=O

| conformer | shape | energy above the lowest (kcal/mol) |
| --- | --- | --- |
| 1 | C1-C2-C4-O5 -177°; C2-C4-C6-C7 174°; C4-C6-C7-C8 61°; C6-C7-C8-O9 44°; C7-C8-C10-O11 -10° | 0.00 |
| 2 | C1-C2-C4-O5 178°; C2-C4-C6-C7 -176°; C4-C6-C7-C8 -62°; C6-C7-C8-O9 -40°; C7-C8-C10-O11 9° | 0.02 |
| 3 | C1-C2-C4-O5 175°; C2-C4-C6-C7 -166°; C4-C6-C7-C8 -47°; C6-C7-C8-O9 148°; C7-C8-C10-O11 -22° | 1.30 |
| 4 | C1-C2-C4-O5 -179°; C2-C4-C6-C7 179°; C4-C6-C7-C8 180°; C6-C7-C8-O9 -2°; C7-C8-C10-O11 1° | 1.45 |
| 5 | C1-C2-C4-O5 178°; C2-C4-C6-C7 -179°; C4-C6-C7-C8 179°; C6-C7-C8-O9 -102°; C7-C8-C10-O11 -1° | 2.45 |